# Bond strengths of NC(=O)C(O)C(=O)OCBr (computed, isolated molecules, 298.15 K, ±0.5 kcal/mol)

bond: radicals formed | bond dissociation enthalpy (kcal/mol)
- C-Br: [CH2]OC(=O)C(O)C(N)=O + [Br] | 68.8
- C-C: N[C]=O + O=C([CH]O)OCBr | 72.0
- C-H: NC(=O)[C](O)C(=O)OCBr + [H] | 77.5
- C-C: NC(=O)[CH]O + O=[C]OCBr | 78.7
- C-O: NC(=O)[CH]C(=O)OCBr + [OH] | 87.6
- C-O: NC(=O)C(O)C([O])=O + [CH2]Br | 88.1
- C-O: NC(=O)C(O)[C]=O + [O]CBr | 96.3
- C-H: NC(=O)C(O)C(=O)O[CH]Br + [H] | 100.2
- C-N: [NH2] + O=[C]C(O)C(=O)OCBr | 103.5
- O-H: NC(=O)C([O])C(=O)OCBr + [H] | 110.1
- N-H: [NH]C(=O)C(O)C(=O)OCBr + [H] | 116.1